# Computed enthalpies of homolysis (isolated molecules, 298.15 K, from a machine-learned potential, ±1.8 kJ/mol)

## COCN=C=N

bond: radicals formed; enthalpy of homolysis (kJ/mol)
C-N: [CH2]OC + [N]=C=N; 307.4
C-O: C[O] + [CH2]N=C=N; 337.8
C-O: [CH3] + N=C=NC[O]; 345.7
N-H: COCN=C=[N] + [H]; 371.4
C-H: CO[CH]N=C=N + [H]; 373.5
C-H: [CH2]OCN=C=N + [H]; 408.0

## COc1ccc(CN=C=N)cc1

C-N: [CH2]c1ccc(OC)cc1 + [N]=C=N; 259.6
C-O: [CH3] + N=C=NCc1ccc([O])cc1; 273.0
C-H: COc1ccc([CH]N=C=N)cc1 + [H]; 339.0
N-H: COc1ccc(CN=C=[N])cc1 + [H]; 371.8
C-C: COc1cc[c]cc1 + [CH2]N=C=N; 404.1
C-H: [CH2]Oc1ccc(CN=C=N)cc1 + [H]; 408.9
C-O: C[O] + N=C=NCc1cc[c]cc1; 427.0
C-H: COc1c[c]c(CN=C=N)cc1 + [H]; 471.2
C-H: COc1[c]cc(CN=C=N)cc1 + [H]; 471.4

## Cc1ccc(CN=C=N)cc1

C-N: [CH2]c1ccc(C)cc1 + [N]=C=N; 259.7
C-H: Cc1ccc([CH]N=C=N)cc1 + [H]; 342.6
N-H: Cc1ccc(CN=C=[N])cc1 + [H]; 372.5
C-H: [CH2]c1ccc(CN=C=N)cc1 + [H]; 374.4
C-C: Cc1cc[c]cc1 + [CH2]N=C=N; 401.0
C-C: [CH3] + N=C=NCc1cc[c]cc1; 433.0
C-H: Cc1[c]cc(CN=C=N)cc1 + [H]; 470.9
C-H: Cc1c[c]c(CN=C=N)cc1 + [H]; 471.3

## N#CCCN=C=N

C-N: [CH2]CC#N + [N]=C=N; 316.7
C-C: [CH2]C#N + [CH2]N=C=N; 319.3
N-H: [N]=C=NCCC#N + [H]; 379.9
C-H: N#CC[CH]N=C=N + [H]; 391.0
C-H: N#C[CH]CN=C=N + [H]; 395.7
C-C: [C]#N + [CH2]CN=C=N; 509.2

## N#CCN=C=N

C-N: [CH2]C#N + [N]=C=N; 264.4
C-H: N#C[CH]N=C=N + [H]; 356.9
N-H: [N]=C=NCC#N + [H]; 384.1
C-C: [C]#N + [CH2]N=C=N; 455.9

## N#Cc1ccc(CN=C=N)cc1

C-N: [CH2]c1ccc(C#N)cc1 + [N]=C=N; 254.3
C-H: N#Cc1ccc([CH]N=C=N)cc1 + [H]; 333.6
N-H: [N]=C=NCc1ccc(C#N)cc1 + [H]; 375.2
C-C: N#Cc1cc[c]cc1 + [CH2]N=C=N; 399.8
C-H: N#Cc1c[c]c(CN=C=N)cc1 + [H]; 474.9
C-H: N#Cc1[c]cc(CN=C=N)cc1 + [H]; 479.3
C-C: [C]#N + N=C=NCc1cc[c]cc1; 558.8

## N=C=NCB(O)O

C-N: [N]=C=N + [CH2]B(O)O; 295.9
C-H: N=C=N[CH]B(O)O + [H]; 364.5
N-H: [N]=C=NCB(O)O + [H]; 368.7
C-B: [CH2]N=C=N + O[B]O; 406.2
O-H: N=C=NCB([O])O + [H]; 486.8
B-O: N=C=NC[B]O + [OH]; 630.6

## N=C=NCC(=O)O

C-N: [N]=C=N + [CH2]C(=O)O; 290.2
C-C: [CH2]N=C=N + O=[C]O; 352.7
C-H: N=C=N[CH]C(=O)O + [H]; 355.3
N-H: [N]=C=NCC(=O)O + [H]; 385.7
C-O: N=C=NC[C]=O + [OH]; 455.5
O-H: N=C=NCC([O])=O + [H]; 465.0